Isomers (calculated, gas phase, 298.15 K, ±0.2 kcal/mol)

C8H14O

isomer: ΔH relative to the lowest isomer listed (kcal/mol)
CC[C@@H]1O[C@@H]1C1CCC1: 1.8
CC[C@@H]1O[C@H]1C1CCC1: 0.0

C12H19N3O4S2

Cc1ncn([C@@H](C)C(=O)[C@H]2[C@@H](CO)CS[C@@H]2S(C)(=O)=O)n1: 3.7
Cc1ncn([C@@H](C)C(=O)[C@@H]2[C@H](CO)CS[C@@H]2S(C)(=O)=O)n1: 8.8
Cc1ncn([C@@H](C)C(=O)[C@@H]2[C@@H](CO)CS[C@H]2S(C)(=O)=O)n1: 0.0
Cc1ncn([C@@H](C)C(=O)[C@@H]2[C@@H](CO)CS[C@@H]2S(C)(=O)=O)n1: 3.7

C8H16O2Si

CC(C)(C)C(=O)/C=C/[C@@H](O)[SiH3]: 0.0
CC(C)(C)C(=O)/C=C\[C@@H](O)[SiH3]: 0.5